Calculated heats of reaction (gas phase, 298.15 K, ±3 kJ/mol)

reaction                                                                                        type                                ΔH (kJ/mol)  ΔG (kJ/mol)
CC1CC(c2ccccc2)C(=O)O1 + chlorine (ClCl) ⇌ CC1CC(Cl)(c2ccccc2)C(=O)O1 + hydrogen chloride (Cl)  chlorination of a saturated carbon  -114         -110
CCC1CC(C#N)C(=O)O1 + chlorine (ClCl) ⇌ CCC1CC(Cl)(C#N)C(=O)O1 + hydrogen chloride (Cl)          chlorination of a saturated carbon  -96          -93
CCC1CC(C#N)OC1=O + water (O) ⇌ CCC1CC(C(N)=O)OC1=O                                              addition of water to the C≡N bond   -102         -54